Relaxed molecules: calculated positions (Å); atoms in the order of the SMILES, hydrogens last

O1: at (0.293, 1.401, 2.821)
C2: at (1.685, 1.245, 3.044)
C3: at (2.272, 0.066, 2.285)
C4: at (2.275, 0.303, 0.788)
C5: at (1.969, -0.818, -0.216)
C6: at (1.064, 0.088, -0.027)
O7: at (-0.135, 0.643, -0.200)
C8: at (-1.044, 0.043, -1.060)
C9: at (-2.341, 0.532, -0.975)
C10: at (-3.317, 0.007, -1.811)
C11: at (-2.996, -0.995, -2.722)
C12: at (-1.693, -1.469, -2.792)
C13: at (-0.701, -0.954, -1.960)
H14: at (0.139, 1.488, 1.877)
H15: at (2.223, 2.162, 2.779)
H16: at (1.794, 1.097, 4.116)
H17: at (3.297, -0.099, 2.627)
H18: at (1.692, -0.830, 2.514)
H19: at (2.965, 1.086, 0.472)
H20: at (2.337, -1.719, -0.665)
H21: at (-2.566, 1.307, -0.258)
H22: at (-4.328, 0.380, -1.748)
H23: at (-3.757, -1.404, -3.371)
H24: at (-1.436, -2.246, -3.497)
H25: at (0.312, -1.316, -2.022)

Bonds of each atom but hydrogen, with their lengths:
O1: C2 1.418, H14 0.960
C2: O1 1.418, C3 1.520, H15 1.096, H16 1.088
C3: C2 1.520, C4 1.516, H17 1.093, H18 1.092
C4: C3 1.516, C5 1.536, C6 1.475, H19 1.090
C5: C4 1.536, C6 1.294, H20 1.072
C6: C4 1.475, C5 1.294, O7 1.332
O7: C6 1.332, C8 1.388
C8: O7 1.388, C9 1.389, C13 1.386
C9: C8 1.389, C10 1.388, H21 1.080
C10: C9 1.388, C11 1.392, H22 1.079
C11: C10 1.392, C12 1.388, H23 1.081
C12: C11 1.388, C13 1.393, H24 1.080
C13: C8 1.386, C12 1.393, H25 1.078

Double bond: C5=C6
Aromatic bonds: C8:C9, C8:C13, C9:C10, C10:C11, C11:C12, C12:C13

SMILES: OCC[C@H]1C=C1Oc1ccccc1

C1: at (0.125, 3.455, -0.505)
C2: at (0.750, 2.280, -0.572)
C3: at (0.080, 0.951, -0.469)
C4: at (0.325, 0.029, -1.666)
C5: at (-0.139, -1.339, -1.164)
C6: at (0.156, -1.352, 0.352)
C7: at (-1.077, -1.693, 1.164)
N8: at (-0.846, -2.422, 2.289)
O9: at (-2.193, -1.313, 0.863)
C10: at (0.598, 0.097, 0.692)
H11: at (-0.947, 3.510, -0.365)
H12: at (0.666, 4.386, -0.590)
H13: at (1.827, 2.259, -0.713)
H14: at (-0.997, 1.091, -0.348)
H15: at (1.395, 0.018, -1.891)
H16: at (-0.201, 0.354, -2.562)
H17: at (-1.214, -1.435, -1.305)
H18: at (0.349, -2.165, -1.679)
H19: at (0.952, -2.056, 0.598)
H20: at (0.081, -2.668, 2.573)
H21: at (-1.610, -2.573, 2.923)
H22: at (1.688, 0.150, 0.716)
H23: at (0.229, 0.436, 1.660)

Bonds of each atom but hydrogen, with their lengths:
C1: C2 1.333, H11 1.083, H12 1.080
C2: C1 1.333, C3 1.492, H13 1.086
C3: C2 1.492, C4 1.531, C10 1.532, H14 1.093
C4: C3 1.531, C5 1.529, H15 1.093, H16 1.089
C5: C4 1.529, C6 1.544, H17 1.088, H18 1.089
C6: C5 1.544, C7 1.515, C10 1.553, H19 1.091
C7: C6 1.515, N8 1.360, O9 1.217
N8: C7 1.360, H20 1.000, H21 1.004
O9: C7 1.217
C10: C3 1.532, C6 1.553, H22 1.092, H23 1.090

Double bonds: C1=C2, C7=O9

C6 [C@H]: H19, C7, C10 anticlockwise seen from C5

SMILES: C=C[C@H]1CC[C@H](C(N)=O)C1

C1: at (-0.461, -1.586, 0.719)
C2: at (-1.019, -0.940, -0.308)
C3: at (-1.034, 0.524, -0.465)
C4: at (0.008, 1.356, -0.337)
C5: at (1.423, 0.996, -0.017)
C6: at (1.828, 1.443, 1.387)
C7: at (-1.735, -1.675, -1.403)
F8: at (-1.811, -3.031, -1.153)
H9: at (-0.497, -2.663, 0.779)
H10: at (0.014, -1.040, 1.520)
H11: at (-1.990, 0.954, -0.747)
H12: at (-0.187, 2.414, -0.481)
H13: at (2.075, 1.487, -0.743)
H14: at (1.570, -0.079, -0.122)
H15: at (2.876, 1.219, 1.580)
H16: at (1.227, 0.942, 2.144)
H17: at (1.685, 2.517, 1.510)
H18: at (-2.754, -1.296, -1.509)
H19: at (-1.217, -1.541, -2.354)

Bonds of each atom but hydrogen, with their lengths:
C1: C2 1.335, H9 1.079, H10 1.080
C2: C1 1.335, C3 1.472, C7 1.501
C3: C2 1.472, C4 1.340, H11 1.086
C4: C3 1.340, C5 1.495, H12 1.085
C5: C4 1.495, C6 1.528, H13 1.092, H14 1.090
C6: C5 1.528, H15 1.089, H16 1.089, H17 1.090
C7: C2 1.501, F8 1.381, H18 1.092, H19 1.091
F8: C7 1.381

Double bonds: C1=C2, C3=C4

C3=C4 Z: C2 and C5 on the same side

SMILES: C=C(/C=C\CC)CF

C1: at (0.458, 3.586, 0.358)
C2: at (-0.212, 3.130, -0.533)
C3: at (-1.021, 2.568, -1.612)
C4: at (-1.191, 1.075, -1.549)
C5: at (-0.680, 0.273, -0.608)
C6: at (-0.879, -1.167, -0.613)
C7: at (-0.402, -2.034, 0.294)
C8: at (0.442, -1.717, 1.489)
C9: at (1.859, -2.270, 1.338)
H10: at (1.049, 3.997, 1.138)
H11: at (-2.003, 3.045, -1.603)
H12: at (-0.568, 2.838, -2.569)
H13: at (-1.784, 0.645, -2.350)
H14: at (-0.089, 0.716, 0.184)
H15: at (-1.467, -1.561, -1.434)
H16: at (-0.623, -3.085, 0.145)
H17: at (0.483, -0.642, 1.661)
H18: at (-0.021, -2.158, 2.374)
H19: at (2.447, -2.093, 2.237)
H20: at (1.837, -3.345, 1.154)
H21: at (2.366, -1.799, 0.497)

Bonds of each atom but hydrogen, with their lengths:
C1: C2 1.204, H10 1.061
C2: C1 1.204, C3 1.461
C3: C2 1.461, C4 1.504, H11 1.092, H12 1.093
C4: C3 1.504, C5 1.338, H13 1.085
C5: C4 1.338, C6 1.454, H14 1.083
C6: C5 1.454, C7 1.342, H15 1.084
C7: C6 1.342, C8 1.497, H16 1.084
C8: C7 1.497, C9 1.529, H17 1.089, H18 1.092
C9: C8 1.529, H19 1.089, H20 1.091, H21 1.089

Double bonds: C4=C5, C6=C7
Triple bond: C1#C2

C4=C5 E: C3 and C6 on opposite sides
C6=C7 Z: C5 and C8 on the same side

SMILES: C#CC/C=C/C=C\CC

C1: at (0.342, -3.229, 1.551)
C2: at (1.098, -2.331, 1.278)
C3: at (1.982, -1.228, 0.916)
C4: at (1.359, -0.340, -0.155)
O5: at (2.375, 0.580, -0.541)
C6: at (0.149, 0.435, 0.357)
O7: at (0.550, 1.358, 1.357)
P8: at (-0.676, 1.344, -1.047)
C9: at (-2.020, 2.144, -0.097)
C10: at (-1.608, -0.055, -1.791)
H11: at (-0.312, -4.026, 1.804)
H12: at (2.926, -1.615, 0.533)
H13: at (2.202, -0.621, 1.795)
H14: at (1.064, -0.965, -1.003)
H15: at (2.015, 1.132, -1.244)
H16: at (-0.563, -0.251, 0.822)
H17: at (1.392, 1.722, 1.060)
H18: at (-1.587, 2.886, 0.570)
H19: at (-2.700, 2.647, -0.784)
H20: at (-2.578, 1.417, 0.493)
H21: at (-2.166, -0.613, -1.037)
H22: at (-2.309, 0.340, -2.526)
H23: at (-0.934, -0.733, -2.310)

Bonds of each atom but hydrogen, with their lengths:
C1: C2 1.205, H11 1.062
C2: C1 1.205, C3 1.459
C3: C2 1.459, C4 1.524, H12 1.090, H13 1.091
C4: C3 1.524, O5 1.424, C6 1.525, H14 1.094
O5: C4 1.424, H15 0.964
C6: C4 1.525, O7 1.419, P8 1.865, H16 1.093
O7: C6 1.419, H17 0.964
P8: C6 1.865, C9 1.830, C10 1.838
C9: P8 1.830, H18 1.088, H19 1.090, H20 1.090
C10: P8 1.838, H21 1.091, H22 1.090, H23 1.088

Triple bond: C1#C2

C4 [C@H]: H14, O5, C6 anticlockwise seen from C3
C6 [C@@H]: H16, O7, P8 clockwise seen from C4

SMILES: C#CC[C@H](O)[C@@H](O)P(C)C

C1: at (-2.154, 0.832, 0.023)
C2: at (-1.896, 1.120, 1.298)
C3: at (-0.549, 0.977, 1.953)
N4: at (0.503, 0.451, 1.115)
C5: at (0.516, -0.904, 0.857)
C6: at (1.097, -1.532, -0.178)
C7: at (1.780, -0.868, -1.309)
C8: at (1.061, -0.496, -2.533)
O9: at (1.430, 0.501, -1.575)
H10: at (-1.380, 0.458, -0.635)
H11: at (-3.142, 0.965, -0.388)
H12: at (-2.691, 1.494, 1.934)
H13: at (-0.641, 0.328, 2.828)
H14: at (-0.236, 1.951, 2.334)
H15: at (0.737, 1.018, 0.313)
H16: at (0.033, -1.499, 1.623)
H17: at (1.094, -2.613, -0.182)
H18: at (2.845, -1.055, -1.416)
H19: at (0.000, -0.701, -2.588)
H20: at (1.590, -0.430, -3.474)

Bonds of each atom but hydrogen, with their lengths:
C1: C2 1.332, H10 1.083, H11 1.078
C2: C1 1.332, C3 1.505, H12 1.085
C3: C2 1.505, N4 1.444, H13 1.093, H14 1.092
N4: C3 1.444, C5 1.379, H15 1.010
C5: N4 1.379, C6 1.343, H16 1.084
C6: C5 1.343, C7 1.479, H17 1.081
C7: C6 1.479, C8 1.467, O9 1.438, H18 1.087
C8: C7 1.467, O9 1.431, H19 1.082, H20 1.082
O9: C7 1.438, C8 1.431

Double bonds: C1=C2, C5=C6

C5=C6 Z: N4 and C7 on the same side

SMILES: C=CCN/C=C\[C@H]1CO1